Geometry (computed, isolated molecules, Å, at the energy minimum)

19
C4H8N5OP
O -0.853 -1.056 -0.089
N 0.534 0.764 0.143
N -1.968 1.426 3.414
C 0.486 0.374 -2.584
H 0.661 1.560 0.753
C -0.498 -0.040 0.485
C -1.240 0.410 1.692
N -1.020 1.464 2.443
H -0.213 -0.443 -2.418
N -2.736 0.396 3.267
H -2.713 -1.100 1.849
H 2.785 -1.209 -0.048
N -2.289 -0.253 2.186
P 1.645 0.592 -1.189
C 2.195 -1.136 -0.960
H 1.361 -1.833 -0.921
H -0.059 1.302 -2.747
H 2.843 -1.389 -1.800
H 1.080 0.172 -3.476

Structure: CP(C)NC(=O)c1nnn[nH]1

23
C5H10N2O5S
O -0.425 0.718 2.613
N -1.894 -1.824 -0.498
O -1.062 -0.322 -2.713
C -0.714 1.063 0.187
O -0.233 -1.791 1.294
H -0.453 -0.233 2.452
N 1.457 0.305 -0.260
H 2.061 -0.493 -0.423
H -1.723 0.734 0.417
C 0.077 0.021 -0.607
C 1.527 0.818 1.123
H -0.776 1.970 -0.415
H 1.796 0.037 1.833
O 0.540 -2.503 -0.937
H 2.272 1.609 1.173
H -2.063 -1.884 -1.494
H -2.337 -2.535 0.068
C 0.110 1.324 1.462
O 0.759 0.958 -2.698
H 0.122 2.388 1.682
C -0.142 0.174 -2.120
H 1.420 1.149 -2.002
S -0.316 -1.684 -0.137

Structure: NS(=O)(=O)[C@@]1(C(=O)O)C[C@@H](O)CN1

50
C17H26N4O3
O -0.377 0.064 -1.292
C -2.162 1.733 0.200
H 0.899 1.183 2.471
H 1.995 2.159 4.507
N -1.803 -1.021 -5.970
H 2.017 1.029 -6.259
C 0.379 -1.048 0.745
N 1.408 0.181 4.212
C -0.655 -0.258 -3.986
C 2.358 1.155 4.722
H 2.015 -3.507 1.402
C 0.445 -0.938 2.266
H -4.236 1.254 0.416
C 2.081 -2.444 1.629
C -0.206 0.197 0.117
H 3.360 1.060 4.281
C 0.711 0.567 -2.034
N 1.447 0.831 -4.299
H -2.654 -1.115 -5.450
H -1.416 -0.634 -3.319
C -0.963 -0.861 2.821
C 1.318 0.219 2.764
N 0.202 0.078 -6.193
H 2.491 -0.750 0.310
H 1.693 -0.753 4.480
H -0.327 -1.861 0.541
H 1.646 0.062 -1.770
H -1.487 -1.778 2.544
O -1.483 2.737 0.241
O 1.083 -2.164 2.627
C -1.609 0.403 0.686
H 2.309 0.152 2.289
C 0.471 0.364 -3.499
H 3.074 -2.238 2.032
H -2.712 0.372 2.539
H -3.620 1.161 -1.226
C 1.771 -1.563 0.399
H -1.217 1.275 2.618
C -1.667 0.362 2.224
C -0.751 -0.383 -5.380
H 0.846 1.637 -1.844
H -3.909 2.759 -0.491
H -2.227 -0.408 0.289
H 0.403 1.083 0.320
C 1.246 0.656 -5.597
H -0.947 -0.785 3.907
H 2.443 1.053 5.801
H 1.789 -2.135 -0.526
H -1.891 -0.882 -6.961
C -3.578 1.742 -0.303

Structure: CNC[C@@]12CC[C@@H](C(C)=O)[C@H](OCc3cc(N)ncn3)[C@H]1CCO2